# Conformers, computed (gas phase, atoms numbered as in the SMILES, hydrogens last, machine-learned potential, ±0.1 kcal/mol)

## CS/C(=N\c1ccc(SC)cn1)[C@@]1(S)CO[C@@H]2CC[C@@H](O)NC[C@@H]21

conformer,shape,ΔE (kcal/mol)
1,C1-S2-C3-N4 28°; C3-N4-C5-C6 69°; C7-C8-S9-C10 8°; S2-C3-C13-S14 -154°; C3-C13-S14-H34 -32°,0.00
2,C1-S2-C3-N4 34°; C3-N4-C5-C6 68°; C7-C8-S9-C10 7°; S2-C3-C13-S14 77°; C3-C13-S14-H34 -58°,0.74
3,C1-S2-C3-N4 -30°; C3-N4-C5-C6 129°; C7-C8-S9-C10 89°; S2-C3-C13-S14 58°; C3-C13-S14-H34 48°,1.42
4,C1-S2-C3-N4 -83°; C3-N4-C5-C6 -100°; C7-C8-S9-C10 78°; S2-C3-C13-S14 64°; C3-C13-S14-H34 69°,2.89
5,C1-S2-C3-N4 91°; C3-N4-C5-C6 111°; C7-C8-S9-C10 -82°; S2-C3-C13-S14 78°; C3-C13-S14-H34 166°,3.41

## CS/C(=N/c1ccc2nccnc2n1)c1cnccn1

conformer,shape,ΔE (kcal/mol)
1,C1-S2-C3-N4 -5°; C3-N4-C5-C6 134°; S2-C3-C15-C16 -49°,0.00
2,C1-S2-C3-N4 -2°; C3-N4-C5-C6 81°; S2-C3-C15-C16 -129°,1.92